# Calculated isomers of C15H20O (isolated molecules, 298.15 K, ±0.7 kcal/mol)

isomer                                enthalpy above the lowest of these (kcal/mol)
CC[C@@H]1C[C@H](Cc2ccccc2)CCC1=O      0.0
CC[C@@H]1CCC(=O)[C@H](Cc2ccccc2)C1    0.1
CC(C)[C@@H]1C[C@H](c2ccccc2)CCC1=O    0.6
CC(C)[C@@H]1CCC(=O)[C@H](c2ccccc2)C1  2.2
CC(C)(C)CC(=O)c1cccc(C2CC2)c1         21.4
CC(C)(C)c1cccc(C(=O)CC2CC2)c1         23.4